## Conformers (computed, gas phase, atoms numbered as in the SMILES, hydrogens last, ±0.004 eV)

### O=CN1CC[C@@H](COc2cnn(CO)n2)O[C@H]1F

conformer: shape, relative energy (eV)
- 1: O1-C2-N3-C4 2°; C5-C6-C7-O8 -67°; C6-C7-O8-C9 179°; C7-O8-C9-C10 179°; N11-N12-C13-O14 -97°, 0.000
- 2: O1-C2-N3-C4 0°; C5-C6-C7-O8 -58°; C6-C7-O8-C9 -81°; C7-O8-C9-C10 -175°; N11-N12-C13-O14 81°, 0.006
- 3: O1-C2-N3-C4 2°; C5-C6-C7-O8 -176°; C6-C7-O8-C9 -177°; C7-O8-C9-C10 175°; N11-N12-C13-O14 -83°, 0.010
- 4: O1-C2-N3-C4 -176°; C5-C6-C7-O8 -67°; C6-C7-O8-C9 -81°; C7-O8-C9-C10 -180°; N11-N12-C13-O14 -99°, 0.013
- 5: O1-C2-N3-C4 2°; C5-C6-C7-O8 -69°; C6-C7-O8-C9 178°; C7-O8-C9-C10 3°; N11-N12-C13-O14 -79°, 0.035

### CC[C@@H](OC(C)=O)[Si](C)(C)C

- 1: C1-C2-C3-O4 64°; C2-C3-O4-C5 -136°; C3-O4-C5-C6 180°; C2-C3-Si8-C9 -174°, 0.000
- 2: C1-C2-C3-O4 176°; C2-C3-O4-C5 -141°; C3-O4-C5-C6 -179°; C2-C3-Si8-C9 86°, 0.041
- 3: C1-C2-C3-O4 -63°; C2-C3-O4-C5 -84°; C3-O4-C5-C6 -180°; C2-C3-Si8-C9 46°, 0.044
- 4: C1-C2-C3-O4 177°; C2-C3-O4-C5 -86°; C3-O4-C5-C6 179°; C2-C3-Si8-C9 -160°, 0.049
- 5: C1-C2-C3-O4 -64°; C2-C3-O4-C5 -136°; C3-O4-C5-C6 179°; C2-C3-Si8-C9 -81°, 0.066

### S[C@@H]1CC[C@H](c2ccncc2)C1

- 1: H13-S1-C2-C3 -59°; C4-C5-C6-C7 115°, 0.000
- 2: H13-S1-C2-C3 172°; C4-C5-C6-C7 -62°, 0.011
- 3: H13-S1-C2-C3 61°; C4-C5-C6-C7 -50°, 0.023
- 4: H13-S1-C2-C3 178°; C4-C5-C6-C7 129°, 0.026
- 5: H13-S1-C2-C3 -63°; C4-C5-C6-C7 -54°, 0.026

### NC(=O)CSSCCl

- 1: H9-N1-C2-O3 1°; N1-C2-C4-S5 -19°; C2-C4-S5-S6 -82°; C4-S5-S6-C7 81°; S5-S6-C7-Cl8 59°, 0.000
- 2: H9-N1-C2-O3 6°; N1-C2-C4-S5 28°; C2-C4-S5-S6 64°; C4-S5-S6-C7 93°; S5-S6-C7-Cl8 -73°, 0.015
- 3: H9-N1-C2-O3 165°; N1-C2-C4-S5 100°; C2-C4-S5-S6 -59°; C4-S5-S6-C7 -84°; S5-S6-C7-Cl8 80°, 0.024
- 4: H9-N1-C2-O3 8°; N1-C2-C4-S5 38°; C2-C4-S5-S6 59°; C4-S5-S6-C7 83°; S5-S6-C7-Cl8 70°, 0.045
- 5: H9-N1-C2-O3 168°; N1-C2-C4-S5 85°; C2-C4-S5-S6 -140°; C4-S5-S6-C7 92°; S5-S6-C7-Cl8 -75°, 0.049